Enthalpies of isomers of C9H16O3, calculated (isolated molecules, 298.15 K, ±0.9 kJ/mol)

isomer: ΔH relative to the lowest isomer listed (kJ/mol)
CC(=O)O/C=C/OCC(C)(C)C: 0.0
CC(=O)O/C=C\OCC(C)(C)C: 1.6